# Bond strengths (computed, isolated molecules, 298.15 K, some bonds left out, ±2 kJ/mol)

## O=CCC=C[N+](=O)[O-]

bond: radicals formed, bond dissociation enthalpy (kJ/mol)
- C-C: [CH]=O + [CH2]C=C[N+](=O)[O-], 277.2
- C-N: [CH]=CCC=O + O=[N+][O-], 297.2
- C-H: O=C[CH]C=C[N+](=O)[O-] + [H], 340.6
- C-H: O=[C]CC=C[N+](=O)[O-] + [H], 375.9
- C-C: [CH2]C=O + [CH]=C[N+](=O)[O-], 401.5
- C-H: O=CC[C]=C[N+](=O)[O-] + [H], 460.4
- C-H: O=CCC=[C][N+](=O)[O-] + [H], 486.8

## CC(=O)c1cc[nH]c1

- C-C: [CH3] + O=[C]c1cc[nH]c1, 353.2
- C-H: [CH2]C(=O)c1cc[nH]c1 + [H], 403.9
- N-H: CC(=O)C1=C[N]C=C1 + [H], 404.7
- C-C: C[C]=O + [c]1cc[nH]c1, 446.2
- C-H: CC(=O)c1[c]c[nH]c1 + [H], 499.7
- C-H: CC(=O)c1[c][nH]cc1 + [H], 500.5
- C-H: CC(=O)c1c[c][nH]c1 + [H], 501.4

## CCC1CCCC(C(=O)OC)N1

- C-C: [CH2]C + COC(=O)C1CCC[CH]N1, 344.9
- C-C: CCC1CCC[CH]N1 + CO[C]=O, 359.3
- C-O: CCC1CCCC(C([O])=O)N1 + [CH3], 367.2
- C-C: [CH3] + [CH2]C1CCCC(C(=O)OC)N1, 375.9
- C-H: CC[C]1CCCC(C(=O)OC)N1 + [H], 384.2
- N-H: CCC1CCCC(C(=O)OC)[N]1 + [H], 402.8
- C-H: CCC1C[CH]CC(C(=O)OC)N1 + [H], 414.3
- C-H: C[CH]C1CCCC(C(=O)OC)N1 + [H], 414.8
- C-H: [CH2]OC(=O)C1CCCC(CC)N1 + [H], 416.3
- C-O: CCC1CCCC([C]=O)N1 + C[O], 418.7
- C-H: CCC1[CH]CCC(C(=O)OC)N1 + [H], 420.5
- C-H: CCC1CC[CH]C(C(=O)OC)N1 + [H], 421.4
- C-H: [CH2]CC1CCCC(C(=O)OC)N1 + [H], 422.5

## COC(=O)c1ccncc1F

- C-O: [CH3] + [O]C(=O)c1ccncc1F, 371.4
- C-H: [CH2]OC(=O)c1ccncc1F + [H], 416.9
- C-O: C[O] + O=[C]c1ccncc1F, 420.6
- C-C: CO[C]=O + Fc1[c]ccnc1, 439.1
- C-H: COC(=O)c1ccn[c]c1F + [H], 453.4
- C-H: COC(=O)c1c[c]ncc1F + [H], 457.0
- C-H: COC(=O)c1[c]cncc1F + [H], 480.3
- C-F: COC(=O)c1[c]cncc1 + [F], 515.0